Isomers (computed, isolated molecules, 298.15 K)

C5H8N2OS (±0.8 kJ/mol):

isomer: relative enthalpy (kJ/mol)
- N#C[C@@](N)(S)C[C@@H]1CO1: 0
- N#C[C@@](N)(S)C[C@H]1CO1: 3

C10H16O2 (±2 kJ/mol):

- CC(=O)O[C@@H]1C[C@H]2CCC[C@@H]1C2: 0
- CC(=O)[C@@H]1CC[C@H]2CCO[C@H]2C1: 69
- CC(C)/C=C(\CC(=O)O)C1CC1: 130
- O=CC1(COC2CCCC2)CC1: 204
- CC(=O)CCO/C=C/C1CCC1: 234
- C=CC[C@@H](/C=C/CCO)OC=C: 285

C8H12O2 (±1.9 kJ/mol):

- C=C/C=C(/C(=O)O)C(C)C: 0
- C=C/C=C(/OC)C(=O)CC: 116

C11H13NO2 (±3 kJ/mol):

- C=CCNC(=O)OCc1ccccc1: 0
- C=CCOC(=O)NCc1ccccc1: 1
- Cc1ccc(CC(=N)OCC=O)cc1: 34
- N=C(CCc1ccccc1)OCC=O: 46
- CCOCOCc1ccc(C#N)cc1: 76
- C=CCOC(=N)COc1ccccc1: 123

C16H26F3N3O (±1.4 kJ/mol):

- CC/C(=C/[C@@H]1CC[C@](OC2CCNCC2)(C(F)(F)F)N1)[C@@H]1CN1: 0
- CC/C(=C/[C@@H]1CC[C@@](OC2CCNCC2)(C(F)(F)F)N1)[C@@H]1CN1: 2
- CC/C(=C/[C@@H]1CC[C@](OC2CCNCC2)(C(F)(F)F)N1)[C@H]1CN1: 3
- CC/C(=C/[C@@H]1CC[C@@](OC2CCNCC2)(C(F)(F)F)N1)[C@H]1CN1: 10

C9H18OSi (±0.9 kJ/mol):

- C[Si](C)(C)[C@@H]1C[C@H]1/C=C/CO: 0
- C[Si](C)(C)[C@@H]1C[C@H]1/C=C\CO: 6
- C[Si](C)(C)[C@@H]1C[C@@H]1/C=C/CO: 7
- C[Si](C)(C)[C@@H]1C[C@@H]1/C=C\CO: 14

C10H17NO (±2 kJ/mol):

- O/N=C/[C@@H]1CCC[C@@H]2CCC[C@H]21: 0
- C#CCC(=O)N(C)CC(C)(C)C: 18

C5H7NO2 (±0.8 kJ/mol):

- C=C/C=N/CC(=O)O: 0
- C=C/C=N\CC(=O)O: 8